**Calculated isomers of C5H12N2OS (gas phase, 298.15 K, ±0.018 eV)**

isomer: ΔH relative to the lowest isomer listed (eV)
CCCNC(=O)NCS: 0.000
CCNC(=O)NCSC: 0.077
CC(=O)NCSCCN: 0.357
CSCNCNC(C)=O: 0.472
CN(C)CSCC(N)=O: 0.619
CSCC(=N)OCCN: 1.112
CSCOC(=N)CCN: 1.189
CN(C)COC(=N)CS: 1.378
CN(C)CC(=N)OCS: 1.479
OCN1CCN(S)CC1: 1.652
CSN1CCN(O)CC1: 2.858
CON1CCN(S)CC1: 3.209